# Reaction thermochemistry (calculated, isolated molecules, 298.15 K, ±0.5 kcal/mol)

reaction: type | ΔH (kcal/mol) | ΔG (kcal/mol)
- O=[N+]([O-])CC=CCl + hydrogen ([H][H]) = O=[N+]([O-])CCCCl: hydrogenation of the C=C bond | -32.1 | -23.2
- O=[N+]([O-])CC=CCl + hydrogen bromide (Br) = O=[N+]([O-])CCC(Cl)Br: addition of hydrogen bromide to the C=C bond | -15.2 | -4.1
- CCC(O)=CN(C)C + water (O) = CCC(O)C(O)N(C)C: addition of water to the C=C bond | -7.3 | 4.3
- CCC(O)=CN(C)C + water (O) = CCC(O)(O)CN(C)C: addition of water to the C=C bond | -13.5 | -1.5
- O=C(O)CP + methane (C) = CCP + formic acid (O=CO): exchange of groups with methane | 9.6 | 8.0
- O=C(O)CP + methane (C) = acetic acid (CC(=O)O) + methylphosphine (CP): exchange of groups with methane | 1.7 | -0.6
- C1CC2CC2CS1 + chlorine (ClCl) = ClC12CCSCC1C2 + hydrogen chloride (Cl): chlorination of a saturated carbon | -30.3 | -29.8
- C1CC2CC2CS1 + hydrogen ([H][H]) = CC1CCSCC1: opening of the three-membered ring with hydrogen | -39.9 | -31.8